Geometry, computed (isolated molecules, Å, at the energy minimum)

28
C10H16O2
H -2.019 -1.745 -1.589
H 2.427 0.654 1.830
H -4.031 -0.575 -0.686
C -1.386 -0.924 -1.250
O 0.875 -0.270 0.817
O 5.020 0.539 0.962
C -3.392 0.247 -0.359
H -3.346 0.982 -1.163
H -3.861 0.718 0.506
H -0.396 -1.322 -1.033
H 2.670 -1.017 1.356
C 2.394 0.549 -1.410
H 0.652 1.769 1.132
C 0.130 0.875 0.808
H -1.302 -0.203 -2.066
C 4.413 0.663 -0.080
C 2.972 0.389 -0.216
H -1.131 -1.688 1.386
H -1.630 1.872 0.524
H -2.571 -0.866 1.996
C -1.154 0.902 0.450
H 2.985 0.878 -2.255
C 2.259 -0.065 1.024
C -2.112 -1.306 1.110
C -1.997 -0.267 -0.009
H 4.922 0.994 -1.002
H 1.343 0.360 -1.566
H -2.732 -2.144 0.784
SMILES: C=C(C=O)CO/C=C\C(C)(C)C

25
C9H14O2
C -0.850 1.323 -2.313
C -2.805 1.958 -1.041
O -1.083 -1.370 -1.464
H 2.253 -1.617 0.572
H 0.851 -0.425 3.008
H -0.119 0.617 -2.679
C 2.531 0.466 0.989
H -0.243 0.174 0.640
C -1.845 0.943 -1.507
O -3.733 1.711 -0.301
C 1.693 -0.810 1.052
C 0.058 -1.408 -0.720
H -3.017 -0.828 -1.481
C 1.429 -1.202 2.504
C 0.403 -0.630 0.306
H 2.365 -1.328 3.049
H 0.705 -2.199 -1.076
H 3.468 0.344 1.533
H 2.761 0.735 -0.041
H -2.628 2.982 -1.414
H 1.987 1.297 1.442
H -0.758 2.358 -2.611
H 0.866 -2.132 2.562
H -2.203 -0.491 0.038
C -2.086 -0.466 -1.048
SMILES: C=C(C=O)CO/C=C/C(C)C

23
C8H12O3
H 3.893 -1.282 -2.103
C -1.520 1.433 1.181
H 2.285 0.493 0.848
H -3.127 -0.650 1.863
C 1.711 0.556 -0.081
H -0.969 -1.140 0.779
H 0.512 1.789 1.710
O 0.328 0.391 0.177
H 1.904 1.540 -0.517
H -3.709 -1.070 0.249
C -2.528 0.730 0.317
O 4.362 0.340 -0.996
H 1.776 -2.201 -2.205
C 1.363 -1.465 -1.528
C -0.200 1.273 1.079
C -2.857 -0.678 0.803
O -1.795 -1.593 0.586
H -2.159 0.658 -0.707
H 0.313 -1.530 -1.282
C 2.156 -0.514 -1.024
H -3.450 1.313 0.296
H -1.867 2.095 1.960
C 3.577 -0.487 -1.406
SMILES: C=C(C=O)CO/C=C\CCO

18
C6H9NO2
O 0.709 -0.696 0.008
H -0.084 1.188 -0.290
H -1.209 -0.007 0.346
H -0.716 -0.798 -4.133
C -0.169 0.334 0.390
N -0.607 -1.456 -3.377
C 0.157 0.768 1.782
H 1.256 -1.945 -1.485
C 0.532 -1.176 -1.260
H -1.139 -0.048 -1.907
H 1.272 0.602 3.551
C 1.105 0.224 2.551
H 1.717 -0.591 2.198
O -1.519 2.439 1.694
C -0.410 -0.812 -2.135
H -0.395 2.185 3.351
C -0.644 1.880 2.320
H 0.143 -2.093 -3.604
SMILES: C=C(C=O)CO/C=C/N

22
C9H10N2O
H 1.130 0.779 2.009
C -0.735 1.116 -3.053
N 1.068 0.639 4.821
H -1.410 0.645 -0.598
C 1.359 -0.128 -2.560
H -0.920 -1.497 3.677
O 0.541 0.610 0.095
C -0.461 0.141 -0.797
H 2.125 0.320 -1.927
H -0.406 1.282 -4.069
H -0.595 -0.936 -0.651
C -0.881 -0.432 3.441
C 0.320 0.386 1.411
H -1.687 1.534 -2.760
C -0.732 -0.225 1.958
H -1.537 -0.617 1.354
N 1.425 -2.724 -2.206
H -1.819 -0.001 3.794
H 1.593 0.104 -3.597
C 1.415 -1.580 -2.373
C 0.004 0.424 -2.189
C 0.203 0.161 4.222
SMILES: C=C(CC#N)CO/C=C/CC#N

26
C9H14N2O
H -3.815 -0.713 -1.151
C 1.488 2.585 0.357
C 0.066 -0.435 -1.220
H -2.604 0.476 -0.629
H 1.267 3.207 -0.500
H -0.071 -2.202 -0.121
H 1.543 -0.498 1.232
H -3.568 -2.313 0.556
H -2.497 -1.206 1.441
H 3.140 0.521 -1.356
C 2.189 0.377 1.320
N -2.006 -1.560 -0.598
C -2.534 -1.998 0.682
H 3.216 0.015 1.241
C 2.084 0.726 -1.176
H -1.956 -2.848 1.041
H -2.456 -0.322 -2.210
C 1.889 1.327 0.187
H 1.727 1.421 -1.942
N 1.844 1.449 3.680
H -0.382 0.410 -1.726
C -2.756 -0.467 -1.173
C -0.622 -1.407 -0.609
H 1.375 3.020 1.340
C 2.001 0.968 2.641
O 1.439 -0.533 -1.308
SMILES: C=C(CC#N)CO/C=C/N(C)C